Bond dissociation enthalpy by substituent (computed, gas phase, 298.15 K, from a machine-learned potential, ±0.6 kcal/mol)

substituent: molecule; product; bond dissociation enthalpy (kcal/mol)
aminomethyl: CC(C)c1cc(CN)no1; CC(C)c1[c]c(CN)no1 + [H]; 121.5
ethyl: CCc1cc(C(C)C)on1; CCc1[c]c(C(C)C)on1 + [H]; 120.6
carbamoyl: CC(C)c1cc(C(N)=O)no1; CC(C)c1[c]c(C(N)=O)no1 + [H]; 122.9
hydroxymethyl: CC(C)c1cc(CO)no1; CC(C)c1[c]c(CO)no1 + [H]; 121.5
mercapto: CC(C)c1cc(S)no1; CC(C)c1[c]c(S)no1 + [H]; 121.7
cyano: CC(C)c1cc(C#N)no1; CC(C)c1[c]c(C#N)no1 + [H]; 122.7
ethynyl: C#Cc1cc(C(C)C)on1; C#Cc1[c]c(C(C)C)on1 + [H]; 122.0
cyclopropyl: CC(C)c1cc(C2CC2)no1; CC(C)c1[c]c(C2CC2)no1 + [H]; 120.5

acetoxy: CSc1ccc2ccc(OC(C)=O)nc2c1; CSc1ccc2c[c]c(OC(C)=O)nc2c1 + [H]; 114.4
tert-butyl: CSc1ccc2ccc(C(C)(C)C)nc2c1; CSc1ccc2c[c]c(C(C)(C)C)nc2c1 + [H]; 111.8
hydroxy: CSc1ccc2ccc(O)nc2c1; CSc1ccc2c[c]c(O)nc2c1 + [H]; 114.9
mercapto: CSc1ccc2ccc(S)nc2c1; CSc1ccc2c[c]c(S)nc2c1 + [H]; 113.8
acetyl: CSc1ccc2ccc(C(C)=O)nc2c1; CSc1ccc2c[c]c(C(C)=O)nc2c1 + [H]; 115.3
nitro: CSc1ccc2ccc([N+](=O)[O-])nc2c1; CSc1ccc2c[c]c([N+](=O)[O-])nc2c1 + [H]; 115.5
formyl: CSc1ccc2ccc(C=O)nc2c1; CSc1ccc2c[c]c(C=O)nc2c1 + [H]; 115.4
isopropyl: CSc1ccc2ccc(C(C)C)nc2c1; CSc1ccc2c[c]c(C(C)C)nc2c1 + [H]; 112.8